Computed conformers of CC[C@@H]1CCCC[C@@H]1C(=O)OC (gas phase, atoms numbered as in the SMILES, hydrogens last, ±0.4 kJ/mol)

conformer  shape                                                                                           ΔE (kJ/mol)
1          C1-C2-C3-C4 -177°; C7-C8-C9-O10 -85°; C8-C9-O11-C12 -177°; C2 on C3 equatorial; C9 on C8 axial  0.00
2          C1-C2-C3-C4 -65°; C7-C8-C9-O10 -87°; C8-C9-O11-C12 -177°; C2 on C3 equatorial; C9 on C8 axial   1.48
3          C1-C2-C3-C4 -164°; C7-C8-C9-O10 -7°; C8-C9-O11-C12 179°; C2 on C3 axial; C9 on C8 equatorial    4.51
4          C1-C2-C3-C4 -174°; C7-C8-C9-O10 117°; C8-C9-O11-C12 -179°; C2 on C3 equatorial; C9 on C8 axial  4.79
5          C1-C2-C3-C4 -64°; C7-C8-C9-O10 104°; C8-C9-O11-C12 179°; C2 on C3 equatorial; C9 on C8 axial    7.13